# Geometry, computed (gas phase, Å, at the energy minimum)

25
C9H13NO2
C 2.3689 0.8327 -0.8786
N 0.5708 -1.3795 2.0533
C -1.7058 -0.6396 1.7006
H -3.3214 -1.9663 1.8001
C 2.0191 0.7179 -3.3247
H 1.3951 0.6200 -4.2024
C 0.0457 0.5520 -1.9430
H -0.7192 1.1583 2.3320
H -3.7263 -0.2297 1.2638
O -1.1293 -2.7790 2.5820
H 3.0833 0.8289 -3.4762
C 1.4908 0.7058 -2.0909
H -0.5114 0.3902 -2.8566
H 0.8501 -0.6285 1.4446
H -2.0528 1.4050 1.1929
C -2.9940 -0.9616 1.5756
O -0.2210 0.8236 0.4187
C -1.2134 0.7563 1.4497
H 1.2259 -2.1171 2.2427
H 3.4069 0.9601 -1.1778
H 2.3002 -0.0631 -0.2601
C -0.7465 -1.7111 2.1436
C -0.7074 0.5943 -0.8360
H -1.7796 0.4542 -0.8945
H 2.0713 1.6761 -0.2590

Structure: C=C(C)/C=C\OCC(=C)C(N)=O